**Isomers, computed (isolated molecules, 298.15 K)**

**C6H8F3NO2 (±0.9 kJ/mol)**

isomer: enthalpy above the lowest of these (kJ/mol)
COC/C=C/C=N/OC(F)(F)F: 0
COC/C=C/C=N\OC(F)(F)F: 2
COC/C=C\C=N\OC(F)(F)F: 7
COC/C=C\C=N/OC(F)(F)F: 11

**C11H17NO3Si (±1.1 kJ/mol)**

COc1ccc([Si](C)(C)C)c(/C=N/O)c1O: 0
COc1ccc([Si](C)(C)C)c(/C=N\O)c1O: 19

**C9H16O4 (±2 kJ/mol)**

CC(=O)O[C@@H](CC(C)(C)C)C(=O)O: 0
O=C(OCCCO)OCC1CCC1: 165

**C15H14ClN (±1.1 kJ/mol)**

NC/C=C/c1cccc(-c2ccc(Cl)cc2)c1: 0
NC/C=C\c1cccc(-c2ccc(Cl)cc2)c1: 8

**C7H10O3 (±1.9 kJ/mol)**

O=C[C@@H]1CC[C@@H](C(=O)O)C1: 0
O=C(O)C/C=C\[C@@H]1C[C@@H]1O: 134

**C13H17NO3S (±1.2 kJ/mol)**

O=[N+]([O-])c1ccc([C@@H](O)[C@@H]2CCCSCC2)cc1: 0
O=[N+]([O-])c1ccc([C@@H](O)[C@H]2CCCSCC2)cc1: 0

**C7H8 (±0.7 kJ/mol)**

C#CC/C=C/C=C: 0
C#CC/C=C\C=C: 8

**C9H12O2 (±0.9 kJ/mol)**

C=C/C=C/[C@@H](C=O)CC(C)=O: 0
C=C/C=C\[C@@H](C=O)CC(C)=O: 5